Geometry (calculated, gas phase, Å, at the energy minimum):

**C[C@]1(C(=O)N(C#N)c2c[nH]cn2)[C@@H](C(F)F)[C@]1(N)F, C10H10F3N5O**

Rotational constants (GHz): 0.648, 0.259, 0.216

29
C[C@]1(C(=O)N(C#N)c2c[nH]cn2)[C@@H](C(F)F)[C@]1(N)F C10H10F3N5O
H 0.80 -1.44 2.95
N 2.57 1.82 -3.06
H -2.48 1.32 0.42
F -1.65 -0.38 2.98
C -0.29 -0.18 -0.48
C 0.15 1.84 0.69
C -0.44 -2.99 0.68
H -3.05 -0.03 -0.58
C 1.68 0.91 -2.53
H 3.08 1.70 -3.92
N 0.33 1.07 -0.40
H 1.44 -0.02 -2.99
N 1.85 2.73 -1.18
C -1.35 -1.90 1.13
F -1.07 -3.78 -0.22
H 0.83 0.17 2.55
C 1.26 1.52 -1.37
C 2.64 2.88 -2.22
H -2.34 -2.25 1.38
N -0.04 2.45 1.66
C -1.30 -0.48 0.58
H -3.31 -0.03 1.17
F -0.14 -3.78 1.75
H 0.50 -2.65 0.25
N 0.55 -0.75 2.25
H 3.27 3.73 -2.41
O -0.04 -0.92 -1.41
C -2.62 0.24 0.38
C -0.82 -0.79 1.97

**C[C@]1(C(=O)N(C#N)c2c[nH]cn2)[C@@H](C(F)F)[C@@]1(N)F, C10H10F3N5O**

Rotational constants (GHz): 0.664, 0.263, 0.220

29
C[C@]1(C(=O)N(C#N)c2c[nH]cn2)[C@@H](C(F)F)[C@@]1(N)F C10H10F3N5O
C 1.16 0.25 0.72
C 0.68 -1.43 2.71
F 1.30 -2.56 3.14
N 1.22 0.07 -2.57
H 2.97 1.37 0.67
H -3.34 0.70 0.38
F 0.41 -0.69 3.82
N -0.64 0.40 -0.93
C 1.80 -1.07 0.41
F 0.87 -2.03 0.01
O -1.18 0.42 1.27
C -1.97 0.56 -1.39
H 3.52 -2.00 0.02
C 1.91 1.54 0.52
H -4.02 0.81 -3.78
H 1.57 2.28 1.24
C 0.33 0.22 -1.85
C -3.48 0.74 -2.85
N 3.04 -1.14 -0.20
H -5.08 0.92 -1.48
H 2.51 -0.34 2.35
C 1.62 -0.67 1.84
N -4.09 0.81 -1.65
H -0.25 -1.71 2.24
C -3.13 0.68 -0.67
N -2.18 0.59 -2.73
C -0.32 0.35 0.44
H 1.78 1.94 -0.49
H 2.97 -1.01 -1.20